Computed conformers of CP(C)C[C@@](C)(CF)N(O)[C@@H]1CCN[C@H]2CCC[C@@H]21 (isolated molecules, atoms numbered as in the SMILES, hydrogens last, ±0.004 eV)

conformer	shape	relative energy (eV)
1	C1-P2-C4-C5 151°; P2-C4-C5-C6 -166°; C4-C5-C7-F8 -52°; C4-C5-N9-O10 -43°; C5-N9-O10-H33 -116°	0.000
2	C1-P2-C4-C5 -159°; P2-C4-C5-C6 -54°; C4-C5-C7-F8 40°; C4-C5-N9-O10 178°; C5-N9-O10-H33 -111°	0.022
3	C1-P2-C4-C5 70°; P2-C4-C5-C6 73°; C4-C5-C7-F8 -171°; C4-C5-N9-O10 -64°; C5-N9-O10-H33 114°; N9 on C11 axial; C16 on C15 equatorial; C18 on C19 equatorial	0.037
4	C1-P2-C4-C5 -99°; P2-C4-C5-C6 -61°; C4-C5-C7-F8 45°; C4-C5-N9-O10 168°; C5-N9-O10-H33 -107°	0.063
5	C1-P2-C4-C5 35°; P2-C4-C5-C6 -73°; C4-C5-C7-F8 -178°; C4-C5-N9-O10 60°; C5-N9-O10-H33 113°; N9 on C11 axial; C16 on C15 equatorial; C18 on C19 equatorial	0.153